## Bonds broken and formed (computed, gas phase, 298.15 K, bond dissociation enthalpies in kJ/mol, machine-learned potential, ±2 kJ/mol)

O=C(C=CC(F)F)CC1CCC1 + C (methane) -> CC=CC(F)F + O=CCC1CCC1: ΔH 32.9 kJ/mol
  broken: C-C in O=C(C=CC(F)F)CC1CCC1 399.1, C-H in C (methane) 438.0
  formed: C-C in CC=CC(F)F 431.6, C-H in O=CCC1CCC1 372.6

O=C(C=CC1CC1)Cc1ccccc1 + O (water) -> O=C(C=CC1CC1)CO + c1ccccc1 (benzene): ΔH 51.1 kJ/mol
  broken: C-C in O=C(C=CC1CC1)Cc1ccccc1 410.8, O-H in O (water) 496.4
  formed: C-O in O=C(C=CC1CC1)CO 385.1, C-H in c1ccccc1 (benzene) 471.0

O=C(C=CC1CCC1)COC(F)(F)F + BrBr (bromine) -> BrC=CC1CCC1 + O=C(Br)COC(F)(F)F: ΔH -20.6 kJ/mol
  broken: C-C in O=C(C=CC1CCC1)COC(F)(F)F 413.5, Br-Br in BrBr (bromine) 192.5
  formed: C-Br in BrC=CC1CCC1 338.7, C-Br in O=C(Br)COC(F)(F)F 287.9

O=C(C=CCCO)CCl + F (hydrogen fluoride) -> OCF + CC=CC(=O)CCl: ΔH 19.0 kJ/mol
  broken: C-C in O=C(C=CCCO)CCl 289.9, F-H in F (hydrogen fluoride) 570.3
  formed: C-F in OCF 487.8, C-H in CC=CC(=O)CCl 353.4

O=C(C=CCCO)CF + N (ammonia) -> NC(=O)CF + C=CCCO: ΔH -36.6 kJ/mol
  broken: C-C in O=C(C=CCCO)CF 408.0, N-H in N (ammonia) 448.6
  formed: C-N in NC(=O)CF 427.4, C-H in C=CCCO 465.8